Geometry, calculated (gas phase, Å, at the energy minimum)

25
C12H7F5S
C 1.142 -0.516 -3.298
C -1.043 -0.584 2.513
C -1.150 1.061 4.385
H 0.566 2.037 0.181
H -0.278 -2.021 -3.901
H -1.490 -1.315 3.171
C -0.145 0.015 0.349
C -0.764 0.696 2.984
C 0.085 -1.364 -3.125
H -0.919 -1.926 0.853
H -1.333 -1.840 -1.496
C -0.729 -0.922 1.207
H 1.545 -0.958 -5.351
F 3.239 -0.782 -4.321
F 2.032 0.925 -4.921
H 0.036 2.629 2.513
F -0.922 0.057 5.240
C 0.128 1.296 0.836
S 1.464 0.398 -1.883
C 1.958 -0.375 -4.529
F -2.456 1.354 4.475
C -0.177 1.636 2.147
C 0.166 -0.353 -1.035
F -0.480 2.127 4.832
C -0.475 -1.273 -1.826
SMILES: FC(F)c1ccc(-c2ccc(C(F)(F)F)cc2)s1

19
C6H9NO3
O -0.687 2.574 0.370
C -1.595 1.508 0.170
H -1.683 1.109 2.275
H 3.874 -2.844 -0.936
H -3.101 0.541 1.377
C 0.936 -1.291 -0.606
N 2.891 -2.651 -0.900
H 2.211 -3.358 -1.112
H -1.577 -0.603 -0.468
C -0.924 0.224 -0.208
C 2.468 -1.411 -0.598
O 0.263 -2.257 -0.912
H 1.107 0.797 0.029
O 3.180 -0.460 -0.342
H -0.200 2.719 -0.445
C 0.398 0.026 -0.233
H -2.889 2.271 1.701
H -2.301 1.761 -0.630
C -2.371 1.344 1.465
SMILES: C[C@@H](O)/C=C/C(=O)C(N)=O